## Proton affinities, calculated (isolated molecules, 298.15 K, machine-learned potential, ±0.5 kcal/mol)

### CSc1ccc2ccc(CO)nc2c1

ion formed	atom	proton affinity (kcal/mol)
CSc1ccc2ccc(CO)[nH+]c2c1	N	233.4
C[SH+]c1ccc2ccc(CO)nc2c1	S	199.2

### Nc1ccc(C=CP)cc1

ion formed	atom	proton affinity (kcal/mol)
Nc1ccc(C=C[PH3+])cc1	P	216.9
[NH3+]c1ccc(C=CP)cc1	N	209.8

### NC(=O)CS(=O)(=O)NCO

ion formed	atom	proton affinity (kcal/mol)
NC(=[OH+])CS(=O)(=O)NCO	O	209.2
NC(=O)CS(=O)(=[OH+])NCO	O	196.1